**Calculated geometry (isolated molecules, Å, at the energy minimum)**

**O[C@H](S)/C=C\C1CC1, C6H10OS**

Rotational constants (GHz): 3.795, 0.794, 0.775

18
O[C@H](S)/C=C\C1CC1 C6H10OS
O -2.0001 0.7827 0.4880
C -1.0712 1.6034 1.1494
S -0.9568 3.2675 0.3917
C 0.2768 0.9661 1.2299
C 0.7726 -0.0700 0.5429
C 0.1541 -0.9093 -0.4946
C 1.0478 -1.3948 -1.6142
C 0.5838 -2.3558 -0.5668
H -2.7789 1.3166 0.3141
H -1.4139 1.8321 2.1635
H -0.3076 2.8586 -0.7051
H 0.9307 1.4586 1.9381
H 1.8001 -0.3382 0.7750
H -0.8685 -0.6959 -0.7496
H 2.0817 -1.0834 -1.5916
H 0.6129 -1.4640 -2.5993
H 1.3040 -2.6924 0.1641
H -0.1676 -3.0817 -0.8355

**O[C@H]([SiH3])/C=C\Br, C3H7BrOSi**

Rotational constants (GHz): 3.326, 0.838, 0.756

13
O[C@H]([SiH3])/C=C\Br C3H7BrOSi
O -0.6979 0.9925 -1.5910
C -0.1586 0.5702 -0.3353
Si 1.6700 0.1763 -0.6433
C -0.8682 -0.6343 0.1867
C -1.1111 -0.9344 1.4602
Br -0.5930 0.1682 2.8996
H -1.6096 1.2597 -1.4514
H -0.2124 1.3760 0.4031
H 1.7588 -0.9403 -1.6021
H 2.2774 -0.2167 0.6418
H 2.3494 1.3663 -1.1853
H -1.1945 -1.3490 -0.5616
H -1.6102 -1.8344 1.7787

**O[C@H]([SiH3])/C=C/c1ccccc1, C9H12OSi**

Rotational constants (GHz): 2.541, 0.380, 0.362

23
O[C@H]([SiH3])/C=C/c1ccccc1 C9H12OSi
O 3.3492 0.3997 0.1314
C 2.3913 1.4523 0.1061
Si 2.4822 2.2778 1.8100
C 0.9971 0.9913 -0.1741
C 0.5976 -0.2850 -0.1114
C -0.7598 -0.7785 -0.3706
C -1.0794 -2.0899 -0.0086
C -2.3547 -2.6023 -0.2176
C -3.3355 -1.8099 -0.8003
C -3.0283 -0.5040 -1.1754
C -1.7549 0.0050 -0.9669
H 3.2792 -0.0828 -0.6976
H 2.6658 2.2035 -0.6460
H 2.1567 1.2758 2.8395
H 1.4899 3.3716 1.8443
H 3.8291 2.8333 2.0361
H 0.2896 1.7775 -0.4152
H 1.3245 -1.0352 0.1800
H -0.3184 -2.7092 0.4488
H -2.5800 -3.6184 0.0743
H -4.3276 -2.2041 -0.9674
H -3.7829 0.1164 -1.6381
H -1.5306 1.0150 -1.2813

**O[C@H]([SiH3])/C=C/c1ccco1, C7H10O2Si**

Rotational constants (GHz): 3.102, 0.472, 0.440

20
O[C@H]([SiH3])/C=C/c1ccco1 C7H10O2Si
O 0.1724 2.9239 -0.4293
C 1.0032 2.0805 0.3630
Si 2.6777 2.0254 -0.5241
C 0.4564 0.7025 0.5423
C -0.5423 0.1912 -0.1908
C -1.0777 -1.1387 -0.0285
C -2.0796 -1.7990 -0.6756
C -2.1626 -3.0961 -0.0806
C -1.2084 -3.1259 0.8807
O -0.5368 -1.9443 0.9301
H -0.6985 2.9448 -0.0221
H 1.1644 2.5223 1.3547
H 3.2568 3.3797 -0.5925
H 2.4764 1.4828 -1.8786
H 3.5811 1.1437 0.2421
H 0.9226 0.0932 1.3081
H -0.9994 0.7859 -0.9712
H -2.6770 -1.4033 -1.4777
H -2.8364 -3.8947 -0.3335
H -0.8922 -3.8739 1.5832